Geometry (calculated, gas phase, Å, at the energy minimum)

19
C7H5N3O4
C -0.1084 -0.9891 0.1139
H 0.4044 -0.6111 3.4166
C 0.0925 0.0626 -2.2176
C 0.2728 1.3619 -4.1625
N -0.1497 2.5609 3.0796
O -0.0998 -2.4836 2.6548
H 0.8268 -2.6606 2.4790
C -0.2901 -1.0918 2.7220
H -0.1412 -2.0265 -0.1619
N -0.1020 0.9068 1.1999
N -0.0030 1.2852 -0.0996
O 0.1034 -0.9739 -2.8221
O 0.3384 2.4156 -4.7020
C -0.1256 1.8273 2.1842
C -0.1704 -0.4606 1.3698
H -1.2955 -0.9362 3.1118
C -0.0054 0.1327 -0.7479
O 0.1674 1.3000 -2.7818
H 0.2855 0.3806 -4.6362
SMILES: N#Cn1nc(C(=O)OC=O)cc1CO